Proton affinities (calculated, gas phase, 298.15 K, ±2 kJ/mol)

**NNCSC1CCCO1**

ion formed: atom | proton affinity (kJ/mol)
N[NH2+]CSC1CCCO1: N | 949
[NH3+]NCSC1CCCO1: N | 943
NNC[SH+]C1CCCO1: S | 866

**CN(C)C1CCCCN1**

C[NH+](C)C1CCCCN1: N | 972
CN(C)C1CCCC[NH2+]1: N | 972

**NC(=O)C1NCCO1**

NC(=O)C1[NH2+]CCO1: N | 932
NC(=[OH+])C1NCCO1: O | 907
NC(=O)C1NCC[OH+]1: O | 858